Geometry, computed (isolated molecules, Å, at the energy minimum)

N#Cc1ccc([C@@H]2CC[C@@H](C3CCC3)C2=O)cc1, C16H17NO:

35
C16H17NO
H -3.55 -0.71 -2.30
N 4.32 3.33 4.99
C -3.80 -2.70 -1.42
H -2.54 -3.00 0.46
H -3.36 -1.43 0.31
H 1.74 2.90 0.01
H 1.79 -0.56 -0.64
H -2.83 -1.95 -3.34
H 2.87 4.00 1.90
H -0.96 0.69 -2.89
C -0.34 0.16 -2.16
C 0.69 1.06 -1.48
C 3.78 2.82 4.11
C 1.83 0.93 0.86
H -4.87 -2.59 -1.31
O -0.31 -1.13 1.16
H -3.57 -3.72 -1.72
C -3.05 -1.68 -2.31
C -2.90 -2.25 -0.24
C -0.15 -0.52 0.13
H 3.23 0.22 3.88
C 2.69 2.93 1.92
C 2.90 0.80 3.03
H 0.19 1.97 -1.14
C 3.11 2.18 3.01
C 2.26 0.18 1.96
C -1.16 -0.41 -1.00
H 2.09 -0.88 1.98
H -1.89 0.35 -0.68
H 0.16 -0.66 -2.69
H 1.51 1.34 -2.13
C 2.05 2.30 0.85
H -1.18 -2.48 -1.55
C 1.13 0.23 -0.27
C -1.90 -1.70 -1.28

Rotational constants (GHz): 1.337, 0.170, 0.157

N#Cc1ccc([C@@H]2CC[C@H](C3CCC3)C2=O)cc1, C16H17NO:

35
C16H17NO
C -0.06 1.59 1.11
H -1.65 0.31 -0.96
C -0.20 2.50 -0.12
C -1.11 -0.05 -3.03
H 3.04 -2.02 4.04
C 1.47 -4.16 3.76
H -1.18 2.98 -0.17
H -0.37 -1.53 0.49
H 2.91 0.07 2.73
H 0.08 2.15 2.04
H 2.06 1.30 0.92
C 0.07 1.58 -1.31
H -0.34 0.31 -3.71
H 0.52 2.09 -2.16
H 0.55 3.30 -0.08
C 1.40 -2.94 3.00
H -3.29 -0.17 -3.05
C -2.28 1.69 -2.51
C 1.25 -0.57 1.53
C 1.04 0.54 -0.76
C -2.51 0.47 -3.44
C 2.29 -1.90 3.26
C 0.37 -1.63 1.27
H -0.95 0.97 1.23
C 0.44 -2.80 2.00
N 1.52 -5.14 4.38
C 2.21 -0.73 2.52
O 1.61 -0.29 -1.41
H -2.69 0.67 -4.49
H -0.24 -3.61 1.79
C 1.14 0.71 0.76
H -0.97 -1.11 -2.88
H -1.82 2.52 -3.05
C -1.19 0.86 -1.78
H -3.12 2.06 -1.93

Rotational constants (GHz): 0.939, 0.202, 0.184

N#Cc1ccc([C@@H]2CC[C@@H](C=O)C2=O)cc1, C13H11NO2:

27
C13H11NO2
C -1.93 -1.99 1.05
C 3.06 1.52 -1.36
H -0.22 0.00 1.72
C 2.86 0.15 -1.45
C 1.10 1.72 0.03
H -0.39 -2.12 -0.46
H -3.06 -1.07 -0.58
C 4.17 2.13 -2.03
C -1.64 0.27 0.21
H 1.65 -1.51 -0.87
H 3.55 -0.46 -2.02
H 2.33 3.38 -0.55
O -1.88 1.37 -0.22
H 0.42 2.33 0.60
H -1.99 -1.90 2.14
H -2.33 -2.96 0.78
H -4.34 0.60 0.78
C 0.89 0.34 -0.06
C 2.17 2.31 -0.62
C -0.48 -1.79 0.58
C -3.85 -0.29 1.21
C 1.78 -0.44 -0.80
H 0.24 -2.34 1.18
C -0.28 -0.28 0.66
C -2.69 -0.83 0.42
O -4.23 -0.77 2.25
N 5.07 2.62 -2.57

Rotational constants (GHz): 1.844, 0.231, 0.213

N#Cc1ccc([C@@H]2CC[C@H](C=O)C2=O)cc1, C13H11NO2:

27
C13H11NO2
C -1.02 -0.02 -0.32
H -2.81 1.36 2.20
N 5.37 0.08 -2.87
C 4.30 0.06 -2.44
H 1.32 0.09 1.05
O -1.09 0.27 3.67
C 0.58 -0.04 -2.25
O -0.81 -2.28 0.59
C -2.63 0.72 1.34
C 2.96 0.04 -1.91
H -0.26 -0.10 -2.93
C -2.21 -0.68 1.76
H -1.71 2.06 -0.15
C -1.28 -1.18 0.65
C 0.37 0.00 -0.88
H 3.61 0.13 0.14
H 2.04 -0.06 -3.84
H -3.02 -1.40 1.88
C -1.39 -0.71 3.04
H -3.53 0.67 0.74
C 2.76 0.08 -0.53
H -0.63 1.53 1.14
C 1.47 0.06 -0.02
C -1.45 1.21 0.49
C 1.87 -0.02 -2.77
H -1.06 -1.72 3.35
H -1.74 -0.17 -1.13

Rotational constants (GHz): 1.334, 0.263, 0.251

N#Cc1ccc([C@@H]2CC[C@@H](CF)C2=O)cc1, C13H12FNO:

28
C13H12FNO
H -1.47 -0.57 -3.95
C 0.43 -0.43 0.32
C -0.40 -0.23 2.66
H 0.85 -1.98 2.57
C -0.34 1.62 -4.98
C 0.88 1.25 -1.48
H -0.86 -2.37 2.77
C 0.06 0.56 1.43
C -0.63 -0.56 -1.97
C 0.21 0.09 -1.07
C -0.29 -1.71 0.75
C -0.81 -0.06 -3.26
H 0.13 -2.60 0.30
F 1.64 0.02 3.81
H 1.53 1.76 -0.79
C -0.15 1.10 -3.65
H -1.35 -1.65 0.48
H -1.48 -0.04 2.76
H 0.13 1.33 4.03
H 1.21 2.66 -3.07
H -1.14 -1.46 -1.69
C -0.16 -1.69 2.28
C 0.28 0.26 3.91
H -0.08 -0.27 4.79
N -0.50 2.03 -6.05
C 0.70 1.76 -2.76
O 0.12 1.76 1.38
H 1.51 -0.59 0.47

Rotational constants (GHz): 1.662, 0.233, 0.215

N#Cc1ccc([C@@H]2CC[C@H](Cl)C2=O)cc1, C12H10ClNO:

25
C12H10ClNO
C 0.27 3.06 0.48
C 0.23 -0.62 0.11
H -1.76 1.18 0.25
H -0.35 0.40 -1.69
H 0.64 0.39 1.93
H 0.89 3.91 0.72
H -0.36 -1.64 -3.08
C -0.10 -0.56 -1.24
N 0.21 -5.08 -2.91
H 0.83 -1.91 1.71
H -1.73 0.80 1.97
C 0.57 -1.85 0.67
C 0.23 -2.93 -1.46
C -1.17 1.27 1.17
C -0.10 -1.70 -2.03
C 0.22 -4.12 -2.26
H 0.83 -3.96 0.33
Cl -0.39 3.34 -1.17
O 2.20 1.66 -0.01
C 0.57 -3.01 -0.11
C 0.21 0.62 0.96
C 1.07 1.76 0.40
C -0.85 2.74 1.45
H -1.70 3.40 1.34
H -0.46 2.85 2.46

Rotational constants (GHz): 1.281, 0.271, 0.254